Isomers of C7H8F2O, calculated (isolated molecules, 298.15 K, ±0.8 kJ/mol)

isomer            ΔH relative to the lowest isomer listed (kJ/mol)
CC#CCO/C=C/C(F)F  0.0
CC#CCO/C=C\C(F)F  7.9